## Electron affinities of radicals (calculated, isolated molecules, 298.15 K, from a machine-learned potential, ±0.4 kcal/mol)

radical	anion	electron affinity (kcal/mol)
Fc1coc([S])n1	Fc1coc([S-])n1	67.6